Geometry (calculated, gas phase, Å, at the energy minimum):

O=C(Nc1cnco1)c1nnno1, C5H3N5O3:

16
O=C(Nc1cnco1)c1nnno1 C5H3N5O3
N 2.7070 3.5103 0.4591
C -1.2057 -1.6147 -1.2602
H 0.0600 0.1464 1.3261
N 1.4877 1.9983 1.4377
C 1.4110 1.8219 0.1556
C 0.6186 0.7633 -0.5423
H -2.6916 -3.4217 0.9006
H -0.9299 -1.3095 -2.2497
O 2.1155 2.6875 -0.5406
N 2.3241 3.0841 1.5684
O -1.4187 -1.7805 0.9366
O 0.5895 0.6603 -1.7457
C -2.1380 -2.7382 0.2841
N -2.0526 -2.6914 -0.9957
N -0.0385 -0.0331 0.3380
C -0.8383 -1.0830 -0.0722

Rotational constants (GHz): 3.087, 0.388, 0.345

C#CC(=O)C(=O)[C@H]1CO1, C6H4O3:

13
C#CC(=O)C(=O)[C@H]1CO1 C6H4O3
C -0.0760 -0.1748 1.3648
C -0.6928 0.7587 2.2792
O 0.2979 -1.2804 1.6891
C -1.1985 1.5435 3.0421
H 0.4460 -1.7045 -2.8924
C 0.7995 -0.6226 -1.0066
O 1.4099 0.0195 -2.1200
C 0.0708 0.3025 -0.0846
C 0.2644 -0.7759 -2.3684
H 1.3607 -1.4274 -0.5552
O -0.4123 1.3488 -0.4366
H -1.6443 2.2307 3.7188
H -0.6253 -0.2180 -2.6302

Rotational constants (GHz): 4.082, 1.012, 0.857